# Torsional energies, computed (gas phase, the rest relaxed at each angle, atoms numbered as in the SMILES, hydrogens last, ±0.1 kcal/mol)

## N#C[C@@H](N)CCl

| C2-C3-C5-Cl6 angle (degrees) | torsional energy (kcal/mol) |
| --- | --- |
| 0 | 6.1 |
| 30 | 3.0 |
| 60 | 0.8 |
| 90 | 2.8 |
| 120 | 4.6 |
| 150 | 2.4 |
| 180 | 2.0 |
| 210 | 5.3 |
| 240 | 6.6 |
| 270 | 2.0 |
| 300 | 0.0 |
| 330 | 3.5 |

## FC(F)(F)c1ccc([C@@H]2C=CC2)cc1

| C7-C8-C9-C10 angle (degrees) | torsional energy (kcal/mol) |
| --- | --- |
| 0 | 0.4 |
| 30 | 0.0 |
| 60 | 0.4 |
| 90 | 1.8 |
| 120 | 1.8 |
| 150 | 1.1 |
| 180 | 0.4 |
| 210 | 0.0 |
| 240 | 0.3 |
| 270 | 1.7 |
| 300 | 1.8 |
| 330 | 1.0 |